## Conformers, calculated (gas phase, atoms numbered as in the SMILES, hydrogens last, ±0.4 kJ/mol)

### CO[C@@](O)(Cc1ccc(Cl)cc1)c1cccs1

conformer: shape | energy above the lowest (kJ/mol)
- 1: C1-O2-C3-O4 57°; O2-C3-O4-H21 69°; O2-C3-C5-C6 -67°; C3-C5-C6-C7 83°; O2-C3-C13-C14 132° | 0.0
- 2: C1-O2-C3-O4 53°; O2-C3-O4-H21 -86°; O2-C3-C5-C6 173°; C3-C5-C6-C7 82°; O2-C3-C13-C14 152° | 3.8
- 3: C1-O2-C3-O4 -63°; O2-C3-O4-H21 -68°; O2-C3-C5-C6 168°; C3-C5-C6-C7 81°; O2-C3-C13-C14 151° | 4.1
- 4: C1-O2-C3-O4 51°; O2-C3-O4-H21 -85°; O2-C3-C5-C6 65°; C3-C5-C6-C7 99°; O2-C3-C13-C14 157° | 6.6
- 5: C1-O2-C3-O4 -54°; O2-C3-O4-H21 -68°; O2-C3-C5-C6 66°; C3-C5-C6-C7 97°; O2-C3-C13-C14 161° | 6.7

### Cc1ccc([C@@H]2CCCC2=O)cc1

conformer: shape; energy above the lowest (kJ/mol)
- 1: C4-C5-C6-C7 70°; 0.0
- 2: C4-C5-C6-C7 108°; 3.8